Calculated positions (Å), relaxed positions (Å), forces (eV/Å, ±0.009) and work on the way back, half of force times distance (eV), distorted molecules. Atoms in the order of the SMILES, hydrogens last

CC[C@H](Br)CCc1ccc(C(F)(F)F)cc1:

Positions:
C1 2.811 -1.633 -2.917
C2 2.565 -0.855 -1.635
C3 1.306 -1.187 -0.856
Br4 1.450 -3.005 -0.159
C5 0.040 -1.029 -1.693
C6 -1.224 -1.135 -0.843
C7 -1.332 -0.109 0.252
C8 -1.038 -0.488 1.562
C9 -1.031 0.455 2.552
C10 -1.380 1.819 2.306
C11 -1.442 2.802 3.383
F12 -0.693 2.507 4.455
F13 -1.013 4.033 2.968
F14 -2.641 2.959 3.845
C15 -1.694 2.122 0.973
C16 -1.686 1.173 -0.008
H17 2.016 -1.427 -3.661
H18 2.782 -2.701 -2.737
H19 3.751 -1.336 -3.395
H20 2.539 0.218 -1.892
H21 3.445 -1.017 -0.974
H22 1.278 -0.590 0.068
H23 0.009 -1.757 -2.527
H24 0.052 -0.033 -2.088
H25 -2.073 -1.026 -1.505
H26 -1.324 -2.168 -0.416
H27 -0.734 -1.478 1.777
H28 -0.778 0.201 3.580
H29 -1.955 3.182 0.739
H30 -1.894 1.478 -1.060

Relaxed positions:
C1 2.779 -1.630 -2.927
C2 2.580 -0.839 -1.642
C3 1.315 -1.168 -0.866
Br4 1.441 -2.997 -0.141
C5 0.037 -1.026 -1.669
C6 -1.250 -1.158 -0.849
C7 -1.331 -0.141 0.255
C8 -1.023 -0.484 1.571
C9 -1.042 0.471 2.581
C10 -1.370 1.785 2.277
C11 -1.430 2.819 3.361
F12 -0.665 2.496 4.408
F13 -1.026 4.020 2.926
F14 -2.678 2.981 3.827
C15 -1.689 2.145 0.971
C16 -1.666 1.184 -0.029
H17 1.994 -1.425 -3.652
H18 2.788 -2.699 -2.727
H19 3.730 -1.364 -3.387
H20 2.529 0.231 -1.872
H21 3.435 -0.979 -0.982
H22 1.268 -0.556 0.031
H23 0.026 -1.757 -2.478
H24 0.065 -0.033 -2.132
H25 -2.101 -1.037 -1.520
H26 -1.305 -2.162 -0.430
H27 -0.756 -1.507 1.804
H28 -0.795 0.196 3.596
H29 -1.946 3.169 0.740
H30 -1.914 1.466 -1.044

Forces:
C1 -0.839 0.226 -0.728
C2 1.112 0.233 0.262
C3 0.180 0.232 -0.307
Br4 -0.066 -0.277 0.063
C5 -0.046 -0.725 0.798
C6 -0.549 -1.148 0.144
C7 0.420 -2.035 0.108
C8 0.092 0.797 -0.502
C9 -0.349 1.738 1.513
C10 0.541 -2.716 -1.832
C11 1.573 1.475 0.435
F12 0.393 -0.411 -0.234
F13 -0.229 -0.581 -0.029
F14 -2.016 0.299 0.399
C15 -0.424 2.573 1.367
C16 -0.206 1.082 -2.042
H17 0.353 -0.052 0.339
H18 0.264 -0.174 0.024
H19 -0.117 -0.184 0.293
H20 -0.064 -0.241 0.266
H21 -0.557 0.257 -0.276
H22 -0.150 -0.091 -0.488
H23 0.084 0.411 0.504
H24 0.192 0.646 -0.515
H25 -0.291 0.093 -0.225
H26 0.246 0.896 -0.271
H27 0.154 -0.878 0.152
H28 0.007 -0.146 -0.260
H29 0.223 -1.044 0.084
H30 0.067 -0.255 0.960

Work:
C1 0.017
C2 0.009
C3 0.005
Br4 0.000
C5 0.009
C6 0.020
C7 0.033
C8 0.000
C9 0.038
C10 0.075
C11 0.017
F12 0.013
F13 0.006
F14 0.037
C15 0.027
C16 0.025
H17 -0.002
H18 0.001
H19 0.005
H20 0.001
H21 0.009
H22 0.008
H23 0.013
H24 0.013
H25 0.005
H26 0.007
H27 0.013
H28 -0.002
H29 0.008
H30 0.009

Sum of the work: 0.419 eV. Energy above the relaxed shape: 0.412 eV

O=C(O)C/C=N/CCC(=O)O:

Positions:
O1 0.208 -3.714 -1.962
C2 0.374 -2.587 -1.580
O3 1.543 -2.468 -1.108
C4 -0.749 -1.562 -1.722
C5 -0.570 -0.175 -1.191
N6 0.509 0.230 -0.659
C7 0.552 1.590 -0.152
C8 0.720 1.574 1.356
C9 -0.510 1.067 2.057
O10 -1.592 0.917 1.549
O11 -0.271 0.812 3.355
H12 1.428 -1.232 -0.785
H13 -1.635 -2.001 -1.258
H14 -0.988 -1.504 -2.786
H15 -1.435 0.486 -1.276
H16 -0.352 2.143 -0.423
H17 1.412 2.088 -0.598
H18 0.914 2.582 1.728
H19 1.571 0.961 1.650
H20 -1.106 0.511 3.735

Relaxed positions:
O1 0.208 -3.714 -1.962
C2 0.374 -2.587 -1.580
O3 1.517 -2.183 -1.034
C4 -0.749 -1.562 -1.722
C5 -0.570 -0.175 -1.191
N6 0.509 0.230 -0.659
C7 0.552 1.590 -0.152
C8 0.720 1.574 1.356
C9 -0.510 1.067 2.057
O10 -1.592 0.917 1.549
O11 -0.271 0.812 3.355
H12 1.428 -1.232 -0.785
H13 -1.635 -2.001 -1.258
H14 -0.988 -1.504 -2.786
H15 -1.435 0.486 -1.276
H16 -0.352 2.143 -0.423
H17 1.412 2.088 -0.598
H18 0.914 2.582 1.728
H19 1.571 0.961 1.650
H20 -1.106 0.511 3.735

Forces:
O1 -2.701 -1.478 -1.429
C2 -1.010 -2.803 -1.201
O3 1.933 8.302 3.144
C4 0.401 0.221 0.236
C5 -0.156 -0.082 -0.084
N6 0.179 -0.812 -0.209
C7 0.220 0.053 0.108
C8 0.016 0.037 0.031
C9 -0.050 -0.021 0.028
O10 0.039 0.011 -0.014
O11 0.019 0.014 -0.043
H12 0.948 -3.301 -0.597
H13 0.077 -0.026 0.015
H14 0.061 -0.026 0.019
H15 0.036 0.028 0.020
H16 0.004 -0.079 -0.020
H17 0.000 -0.002 -0.002
H18 -0.003 -0.020 -0.013
H19 0.007 -0.008 -0.004
H20 -0.019 -0.008 0.016

Work:
O1 0.000
C2 0.000
O3 1.274
C4 0.000
C5 0.000
N6 0.000
C7 0.000
C8 0.000
C9 0.000
O10 0.000
O11 0.000
H12 0.000
H13 0.000
H14 0.000
H15 0.000
H16 0.000
H17 0.000
H18 0.000
H19 0.000
H20 0.000

Sum of the work: 1.274 eV. Energy above the relaxed shape: 1.585 eV

C=C[C@H](CO)C[C@H](C=C)[C@@H]1CO1:

Positions:
C1 -0.415 -2.508 -1.484
C2 -0.051 -1.128 -1.627
C3 -0.904 -0.082 -1.153
C4 -1.537 0.722 -2.189
O5 -2.326 0.007 -2.867
C6 0.076 0.764 -0.005
C7 0.760 0.054 1.134
C8 -0.302 -0.335 1.857
C9 -0.647 -1.556 2.458
C10 1.963 0.863 1.747
C11 1.720 2.336 1.731
O12 2.732 1.713 0.709
H13 -1.240 -2.610 -1.223
H14 0.020 -3.213 -2.196
H15 0.924 -0.771 -2.302
H16 -1.576 -0.533 -0.469
H17 -1.931 1.371 -1.627
H18 -0.695 1.155 -2.818
H19 -1.839 -0.908 -3.201
H20 -0.679 1.587 0.218
H21 0.774 1.156 -0.718
H22 1.128 -0.908 0.379
H23 -0.976 0.623 2.543
H24 0.057 -2.177 1.893
H25 -1.306 -1.770 2.985
H26 2.254 0.459 2.447
H27 0.899 2.985 1.147
H28 2.322 2.910 2.399

Relaxed positions:
C1 -0.318 -2.475 -1.686
C2 0.022 -1.185 -1.661
C3 -0.801 -0.098 -1.039
C4 -1.479 0.712 -2.144
O5 -2.381 -0.062 -2.912
C6 0.053 0.829 -0.174
C7 0.714 0.108 1.000
C8 -0.298 -0.314 2.024
C9 -0.523 -1.577 2.383
C10 1.788 0.937 1.671
C11 1.817 2.400 1.663
O12 2.696 1.641 0.824
H13 -1.220 -2.823 -1.199
H14 0.299 -3.211 -2.180
H15 0.937 -0.867 -2.154
H16 -1.586 -0.554 -0.431
H17 -2.069 1.514 -1.704
H18 -0.713 1.168 -2.782
H19 -1.916 -0.859 -3.183
H20 -0.581 1.637 0.202
H21 0.831 1.287 -0.789
H22 1.207 -0.792 0.621
H23 -0.874 0.484 2.486
H24 0.031 -2.390 1.932
H25 -1.265 -1.830 3.126
H26 2.276 0.439 2.503
H27 1.052 2.951 1.133
H28 2.304 2.925 2.473

Forces:
C1 13.700 5.733 -6.572
C2 2.118 -3.927 -2.532
C3 3.760 -0.583 5.015
C4 8.538 -0.688 -1.167
O5 -3.679 -6.975 -5.514
C6 -2.608 2.224 -3.843
C7 4.197 -0.811 -6.912
C8 -7.274 -0.760 10.307
C9 13.068 5.783 -12.084
C10 -8.396 8.834 -14.711
C11 0.743 0.547 -2.934
O12 -2.032 -1.334 3.350
H13 -13.035 -2.227 4.897
H14 0.299 -0.064 0.877
H15 -2.441 -1.155 1.905
H16 -1.510 -0.415 0.236
H17 -3.981 5.870 3.168
H18 -0.712 0.228 0.616
H19 -1.759 3.548 1.411
H20 1.239 -0.744 0.527
H21 0.809 0.670 0.001
H22 -0.187 1.896 2.701
H23 1.961 -2.217 -2.541
H24 -0.680 -1.511 1.014
H25 -10.466 -3.278 8.301
H26 6.730 -6.852 12.259
H27 1.606 -2.178 1.619
H28 -0.011 0.386 0.606

Work:
C1 1.423
C2 0.232
C3 0.484
C4 0.225
O5 0.466
C6 0.427
C7 0.345
C8 0.838
C9 1.203
C10 1.621
C11 0.153
O12 0.277
H13 0.166
H14 0.049
H15 0.181
H16 0.016
H17 0.572
H18 0.019
H19 0.167
H20 0.038
H21 0.067
H22 0.429
H23 0.327
H24 0.190
H25 0.469
H26 0.486
H27 0.149
H28 0.025

Sum of the work: 11.042 eV. Energy above the relaxed shape: 10.791 eV